**Bond lengths and angles of N#Cc1ccc([N+](=O)[O-])o1 (calculated, gas phase, atoms numbered as in the SMILES, hydrogens last)**

bond	length (Å)
N1#C2	1.158
C2-C3	1.418
C3:C4	1.364
C4:C5	1.422
C5:C6	1.356
C6-N7	1.436
N7=O8	1.218
N7-O9	1.223
C6:O10	1.340
O10:C3	1.361

angle	value (degrees)
N1-C2-C3	178.1
C2-C3-C4	131.6
C2-C3-O10	117.3
C4-C3-O10	111.2
C3-C4-C5	106.0
C4-C5-C6	104.7
C5-C6-N7	130.1
C5-C6-O10	113.1
N7-C6-O10	116.8
C6-N7-O8	117.8
C6-N7-O9	115.4
O8-N7-O9	126.8
C6-O10-C3	105.0